Enthalpies of isomers, computed (isolated molecules, 298.15 K, ±0.012 eV)

**C7H12BNO4**

isomer	ΔH relative to the lowest isomer listed (eV)
C=C[C@H](OC/C=C/C(N)=O)B(O)O	0.001
C=C[C@H](OC/C=C\C(N)=O)B(O)O	0.000

**C12H12F3NO2**

isomer	ΔH relative to the lowest isomer listed (eV)
COCCC(=O)/N=C\c1ccc(C(F)(F)F)cc1	0.110
COCCC(=O)/N=C/c1ccc(C(F)(F)F)cc1	0.000

**C12H20N2S3**

isomer	ΔH relative to the lowest isomer listed (eV)
C1CC[C@H]2S[C@H](/N=N/[C@@H]3CSCS3)CC[C@@H]2C1	0.251
C1CC[C@H]2S[C@H](/N=N/[C@H]3CSCS3)CC[C@@H]2C1	0.000